## Computed conformers (gas phase, atoms numbered as in the SMILES, hydrogens last, from a machine-learned potential, ±0.004 eV)

### ON1CCOCC1

conformer: shape, relative energy (eV)
1: H8-O1-N2-C3 123°; O1 on N2 equatorial, 0.000
2: H8-O1-N2-C3 123°; O1 on N2 axial, 0.072
3: H8-O1-N2-C3 -59°; O1 on N2 equatorial, 0.091

### S[C@H]1CN(Cc2ccccc2)CCO1

1: H15-S1-C2-C3 -34°; C3-N4-C5-C6 66°; N4-C5-C6-C7 -122°; S1 on C2 axial; C5 on N4 equatorial, 0.000
2: H15-S1-C2-C3 161°; C3-N4-C5-C6 66°; N4-C5-C6-C7 -129°; S1 on C2 axial; C5 on N4 equatorial, 0.025
3: H15-S1-C2-C3 161°; C3-N4-C5-C6 171°; N4-C5-C6-C7 -52°; S1 on C2 axial; C5 on N4 equatorial, 0.028
4: H15-S1-C2-C3 -56°; C3-N4-C5-C6 -173°; N4-C5-C6-C7 -122°; S1 on C2 equatorial; C5 on N4 equatorial, 0.054
5: H15-S1-C2-C3 71°; C3-N4-C5-C6 -66°; N4-C5-C6-C7 -59°; S1 on C2 equatorial; C5 on N4 equatorial, 0.136

### S[C@H]1CN(Cl)CCO1

1: H9-S1-C2-C3 -55°; S1 on C2 equatorial; Cl5 on N4 axial, 0.000
2: H9-S1-C2-C3 70°; S1 on C2 equatorial; Cl5 on N4 axial, 0.082
3: H9-S1-C2-C3 -58°, 0.284
4: H9-S1-C2-C3 77°, 0.336

### c1ccc(CN2CCOCC2)cc1

1: C3-C4-C5-N6 122°; C4-C5-N6-C7 -66°; C5 on N6 equatorial, 0.000
2: C3-C4-C5-N6 89°; C4-C5-N6-C7 -63°; C5 on N6 equatorial, 0.060

### Br[C@H]1CCN(Br)C1

1: differs in other angles, 0.000
2: differs in other angles, 0.004
3: differs in other angles, 0.063

### Br[C@H]1CCN(C2CC2)C1

1: C4-N5-C6-C7 -85°, 0.000
2: C4-N5-C6-C7 73°, 0.144
3: C4-N5-C6-C7 50°, 0.152
4: C4-N5-C6-C7 -49°, 0.173
5: C4-N5-C6-C7 -74°, 0.180